## Calculated bond lengths and angles of S[C@@H]1SCCC[C@@H]1/C=N/c1ncc[nH]1 (gas phase, atoms numbered as in the SMILES, hydrogens last)

| bond | length (Å) |
| --- | --- |
| S1-C2 | 1.824 |
| C2-S3 | 1.806 |
| S3-C4 | 1.810 |
| C4-C5 | 1.521 |
| C5-C6 | 1.525 |
| C6-C7 | 1.531 |
| C7-C8 | 1.497 |
| C8=N9 | 1.276 |
| N9-C10 | 1.392 |
| C10:N11 | 1.314 |
| N11:C12 | 1.373 |
| C12:C13 | 1.369 |
| C13:N14 | 1.372 |
| C7-C2 | 1.530 |
| N14:C10 | 1.357 |

| angle | value (degrees) |
| --- | --- |
| S1-C2-S3 | 107.8 |
| S1-C2-C7 | 115.2 |
| S3-C2-C7 | 110.6 |
| C2-S3-C4 | 98.9 |
| S3-C4-C5 | 112.6 |
| C4-C5-C6 | 112.4 |
| C5-C6-C7 | 112.3 |
| C6-C7-C8 | 110.6 |
| C6-C7-C2 | 113.5 |
| C8-C7-C2 | 113.9 |
| C7-C8-N9 | 122.6 |
| C8-N9-C10 | 117.1 |
| N9-C10-N11 | 129.6 |
| N9-C10-N14 | 118.6 |